**Computed bonds broken and formed (gas phase, 298.15 K, bond dissociation enthalpies in kcal/mol, ±0.5 kcal/mol)**

N=C(N)CCF + OO (hydrogen peroxide) → NO (hydroxylamine) + N=C(O)CCF; broken N-C in N=C(N)CCF 96.9, O-O in OO (hydrogen peroxide) 50.1; formed N-O in NO (hydroxylamine) 63.6, C-O in N=C(O)CCF 107.3; ΔH 147.0 - 170.9 = -23.9 kcal/mol

CSCC(C)C[N+](=O)[O-] + O (water) → CSCC(C)CO + O=[NH+][O-]; broken C-N in CSCC(C)C[N+](=O)[O-] 63.0, O-H in O (water) 118.6; formed C-O in CSCC(C)CO 95.9, N-H in O=[NH+][O-] 70.4; ΔH 181.6 - 166.3 = 15.3 kcal/mol